**Acidities (calculated, isolated molecules, 298.15 K, from a machine-learned potential, ±2 kJ/mol)**

C#Cc1cnc(C(F)(F)F)nc1:

| ion formed | atom | deprotonation enthalpy (kJ/mol) |
| --- | --- | --- |
| [C-]#Cc1cnc(C(F)(F)F)nc1 | C | 1482.6 |

O=C(NC1CCSc2[nH]ncc21)C12CCSC1CCCCOC2:

| ion formed | atom | deprotonation enthalpy (kJ/mol) |
| --- | --- | --- |
| O=C(NC1CCSc2[n-]ncc21)C12CCSC1CCCCOC2 | N | 1439.0 |
| O=C([N-]C1CCSc2[nH]ncc21)C12CCSC1CCCCOC2 | N | 1445.9 |

C=COC(=O)CCc1ccccc1:

| ion formed | atom | deprotonation enthalpy (kJ/mol) |
| --- | --- | --- |
| C=COC(=O)[CH-]Cc1ccccc1 | C | 1495.2 |

NCC1CCCCS1:

| ion formed | atom | deprotonation enthalpy (kJ/mol) |
| --- | --- | --- |
| [NH-]CC1CCCCS1 | N | 1633.6 |